Calculated bonds broken and formed (isolated molecules, 298.15 K, bond dissociation enthalpies in kJ/mol, machine-learned potential, ±1.8 kJ/mol)

CC + [H][H] -> 2 C: ΔH -64 kJ/mol
  broken: C-C in CC 377, H-H in [H][H] 435
  formed: C-H in C 438, C-H in C 438

OOCCCl + O -> OCCOO + Cl: ΔH 19 kJ/mol
  broken: C-Cl in OOCCCl 355, O-H in O 496
  formed: C-O in OCCOO 401, Cl-H in Cl 431

CC(Br)CCC1CC1 + CCl -> C + CC(Br)CCC1(Cl)CC1: ΔH -29 kJ/mol
  broken: H-C in CC(Br)CCC1CC1 442, C-Cl in CCl 350
  formed: H-C in C 438, C-Cl in CC(Br)CCC1(Cl)CC1 383